**Tautomers, calculated (gas phase, 298.15 K, from a machine-learned potential, ±1.5 kJ/mol)**

| tautomer A | tautomer B | ΔH (A to B) (kJ/mol) | ΔG (A to B) (kJ/mol) |
| --- | --- | --- | --- |
| COC1CC1C=CN | COC1CC1CC=N | -0.1 | -0.8 |
| NC(=O)C=CC1CC1N | N=C(O)C=CC1CC1N | 51.2 | 54.8 |
| NC=CC1CC1Cl | N=CCC1CC1Cl | 2.1 | 2.2 |
| OC1CC1C=CS | OC1CC1CC=S | 4.7 | 5.4 |
| C=CC1CC1C(=O)O | C=CC1CC1=C(O)O | 157.1 | 153.3 |
| C=CC1CC1C(=O)OC | C=CC1CC1=C(O)OC | 158.9 | 157.0 |
| C=CC1CC1C(N)=O | C=CC1CC1C(=N)O | 61.0 | 64.0 |
| C=CC1CC1C(N)=O | C=CC1CC1=C(N)O | 147.7 | 147.4 |
| C=CC1CC1C=O | C=CC1CC1=CO | 83.0 | 81.9 |
| CC(=O)C1CC1S | C=C(O)C1CC1S | 60.7 | 65.5 |
| CC(=O)C1CC1S | CC(O)=C1CC1S | 93.1 | 92.5 |
| CC(=O)OC1CC1C#N | C=C(O)OC1CC1C#N | 104.6 | 106.2 |
| COC(=O)C1CC1OC | COC(O)=C1CC1OC | 160.0 | 158.0 |
| COC(=O)C1CC1S | COC(O)=C1CC1S | 158.7 | 156.6 |